# Bond dissociation enthalpy by substituent (computed, isolated molecules, 298.15 K, machine-learned potential, ±1.9 kJ/mol)

| substituent | molecule | product | bond dissociation enthalpy (kJ/mol) |
| --- | --- | --- | --- |
| 2-furyl | O=CN(CO)Cc1ccco1 | O=CN([CH]O)Cc1ccco1 + [H] | 389.6 |
| trifluoromethoxy | O=CN(CO)COC(F)(F)F | O=CN([CH]O)COC(F)(F)F + [H] | 393.7 |
| methoxymethyl | COCCN(C=O)CO | COCCN([CH]O)C=O + [H] | 396.4 |
| methylsulfonyl | CS(=O)(=O)CN(C=O)CO | CS(=O)(=O)CN([CH]O)C=O + [H] | 399.6 |
| difluoromethyl | O=CN(CO)CC(F)F | O=CN([CH]O)CC(F)F + [H] | 399.9 |
| ethynyl | C#CCN(C=O)CO | C#CCN([CH]O)C=O + [H] | 403.1 |
| trifluoromethyl | O=CN(CO)CC(F)(F)F | O=CN([CH]O)CC(F)(F)F + [H] | 403.4 |
| H | CN(C=O)CO | CN([CH]O)C=O + [H] | 405.2 |